Computed isomers of C17H28BrN3O2 (isolated molecules, 298.15 K, from a machine-learned potential, ±0.3 kcal/mol)

isomer,ΔH relative to the lowest isomer listed (kcal/mol)
CN[C@@H]1NCCC[C@]1(C(C)=O)C(=O)C[C@]1(Br)C[C@@]2(C)C[C@H]2CN1,1.0
CN[C@@H]1NCCC[C@@]1(C(C)=O)C(=O)C[C@]1(Br)C[C@]2(C)C[C@@H]2CN1,0.0